# Geometry and vibrations (computed, isolated molecules, Å, at the energy minimum)

## NC[C@@H]1OCC[C@@H](/N=N/c2c(F)cc(O)cc2OC(F)(F)F)S1, C12H13F4N3O3S

Vibrational wavenumbers, cm⁻¹: 11, 21, 32, 38, 46, 59, 83, 88, 109, 120, 167, 201, 224, 245, 247, 254, 260, 282, 306, 314, 337, 360, 372, 379, 404, 426, 444, 464, 517, 521, 530, 552, 567, 587, 605, 625, 637, 666, 682, 713, 732, 750, 772, 834, 851, 859, 872, 875, 893, 898, 956, 971, 1014, 1023, 1029, 1076, 1093, 1122, 1135, 1152, 1166, 1197, 1205, 1210, 1222, 1235, 1262, 1268, 1278, 1290, 1301, 1308, 1319, 1338, 1361, 1375, 1391, 1393, 1401, 1421, 1483, 1489, 1502, 1517, 1529, 1559, 1646, 1669, 1678, 3025, 3029, 3055, 3057, 3066, 3106, 3108, 3109, 3209, 3227, 3503, 3588, 3842
Zero-point energy: 683.9 kJ/mol
Entropy at 298.15 K (vibrations below 60 cm^-1 counted as 60): 644.4 J/(mol K)
Rotational constants (GHz): 0.399, 0.117, 0.099

36
NC[C@@H]1OCC[C@@H](/N=N/c2c(F)cc(O)cc2OC(F)(F)F)S1 C12H13F4N3O3S
O 3.87 -1.46 0.94
S 1.81 -1.77 -0.77
C 4.39 -1.01 -1.33
C -3.08 1.21 0.26
H 3.42 -1.81 2.87
N -1.09 -0.16 0.18
H 2.67 -2.93 1.73
F -4.01 -1.25 -0.37
H 0.06 -2.05 0.79
H -4.84 2.41 0.34
C 0.80 -1.27 0.65
C -4.45 -0.62 0.71
F -4.67 -1.50 1.67
C 3.33 -0.91 -0.25
F -5.62 -0.06 0.39
C -2.05 3.09 -1.48
H 5.06 -2.86 -0.84
C 1.66 -1.04 1.90
C -3.86 2.30 -0.08
H -1.65 3.81 -2.17
H 1.93 0.01 1.96
H 4.05 -2.86 -2.12
H 5.26 -0.47 -0.96
H 1.06 -1.27 2.78
C -1.30 2.00 -1.09
C -3.33 3.24 -0.96
C 2.92 -1.89 1.91
N 4.81 -2.35 -1.68
H 4.04 -0.49 -2.22
C -1.78 1.03 -0.21
N 0.14 -0.01 0.31
H -4.89 4.33 -0.95
O -4.03 4.34 -1.35
O -3.57 0.28 1.18
H 3.05 0.14 -0.09
F -0.09 1.86 -1.63

## OC(O)[C@@H](O)C[SiH3], C3H10O3Si

Vibrational wavenumbers, cm⁻¹: 66, 105, 126, 170, 246, 270, 321, 365, 447, 473, 513, 541, 598, 640, 735, 773, 841, 902, 948, 963, 975, 1000, 1066, 1097, 1112, 1163, 1209, 1240, 1304, 1320, 1376, 1404, 1424, 1460, 1485, 2244, 2246, 2276, 3034, 3044, 3070, 3096, 3759, 3806, 3837
Zero-point energy: 353.4 kJ/mol
Entropy at 298.15 K (vibrations below 60 cm^-1 counted as 60): 388.9 J/(mol K)
Rotational constants (GHz): 4.743, 1.077, 1.019

17
OC(O)[C@@H](O)C[SiH3] C3H10O3Si
O 1.31 0.54 0.16
H -0.11 2.26 -0.17
C -0.48 0.84 -1.38
C -0.70 -0.60 0.70
H 1.13 -2.53 1.37
H 0.14 1.82 -2.92
O -0.85 2.02 -0.74
O 0.46 1.08 -2.40
H 1.02 -0.67 2.89
C 0.20 -0.13 -0.43
Si 0.23 -1.55 2.01
H -1.49 -1.24 0.28
H -0.74 -2.29 2.85
H 0.55 -0.99 -1.01
H -1.40 0.42 -1.79
H 1.91 0.78 -0.56
H -1.20 0.26 1.15

## CC(=O)O[C@@H]1CC(=O)N(C(N)=O)C1, C7H10N2O4

Vibrational wavenumbers, cm⁻¹: 40, 51, 62, 79, 89, 126, 206, 216, 254, 310, 326, 369, 423, 441, 469, 564, 598, 609, 638, 658, 677, 729, 781, 811, 868, 911, 943, 1005, 1025, 1036, 1073, 1075, 1100, 1129, 1197, 1220, 1251, 1275, 1286, 1320, 1338, 1389, 1392, 1415, 1425, 1457, 1480, 1487, 1521, 1610, 1771, 1794, 1804, 3067, 3068, 3072, 3137, 3142, 3154, 3160, 3184, 3534, 3730
Zero-point energy: 474.8 kJ/mol
Entropy at 298.15 K (vibrations below 60 cm^-1 counted as 60): 473.7 J/(mol K)
Rotational constants (GHz): 1.374, 0.509, 0.441

23
CC(=O)O[C@@H]1CC(=O)N(C(N)=O)C1 C7H10N2O4
C -1.12 0.21 0.62
O -2.45 -1.78 -0.47
H 0.08 -1.60 0.42
H -1.21 -0.92 -3.18
C 2.48 -0.48 0.86
H -0.07 -1.01 2.08
H -0.80 1.90 1.93
O -1.33 0.14 -0.80
H -0.98 2.36 0.23
C 0.02 -0.71 1.04
O 1.71 2.38 0.62
N 3.51 0.37 0.66
H -2.75 -1.79 -3.02
H -2.05 -0.03 1.13
H 4.43 -0.02 0.70
H 3.34 1.36 0.58
N 1.21 0.13 0.84
C -2.03 -0.94 -1.22
H -2.70 -0.01 -3.01
C 0.91 1.47 0.76
O 2.57 -1.68 1.03
C -0.59 1.60 0.90
C -2.19 -0.92 -2.71

## C/C([SiH3])=C/C(=O)O, C4H8O2Si

Vibrational wavenumbers, cm⁻¹: 70, 140, 157, 194, 274, 282, 344, 365, 449, 600, 620, 662, 665, 702, 759, 888, 921, 958, 967, 996, 1028, 1056, 1136, 1201, 1305, 1411, 1415, 1484, 1490, 1659, 1776, 2214, 2274, 2284, 3030, 3096, 3118, 3173, 3776
Zero-point energy: 292.7 kJ/mol
Entropy at 298.15 K (vibrations below 60 cm^-1 counted as 60): 374.8 J/(mol K)
Rotational constants (GHz): 3.451, 1.549, 1.090

15
C/C([SiH3])=C/C(=O)O C4H8O2Si
H -0.16 2.64 0.28
C 0.39 1.88 0.83
O -1.76 -0.98 -2.38
H -1.18 1.18 -1.25
H -1.86 -1.89 -2.67
H 1.80 -0.29 2.19
H 1.45 2.12 0.79
O -0.43 -2.01 -0.91
C -0.92 -0.99 -1.33
Si 1.03 -0.94 1.11
H 0.10 1.92 1.88
C 0.14 0.51 0.27
H 1.99 -1.60 0.21
C -0.68 0.35 -0.78
H 0.10 -1.89 1.74

## c1nc2c(c3c1CCCC3)CSCC2, C12H15NS

Vibrational wavenumbers, cm⁻¹: 67, 78, 126, 137, 198, 258, 268, 300, 331, 347, 385, 426, 447, 466, 515, 556, 568, 604, 670, 702, 727, 751, 786, 836, 848, 870, 894, 912, 916, 952, 966, 992, 1004, 1042, 1092, 1105, 1108, 1158, 1167, 1173, 1209, 1218, 1244, 1248, 1258, 1274, 1283, 1311, 1314, 1322, 1358, 1375, 1380, 1386, 1397, 1444, 1459, 1470, 1476, 1480, 1487, 1496, 1498, 1507, 1614, 1628, 3012, 3019, 3020, 3026, 3032, 3041, 3043, 3070, 3074, 3087, 3087, 3090, 3095, 3116, 3143
Zero-point energy: 651.0 kJ/mol
Entropy at 298.15 K (vibrations below 60 cm^-1 counted as 60): 444.8 J/(mol K)
Rotational constants (GHz): 1.276, 0.422, 0.329

29
c1nc2c(c3c1CCCC3)CSCC2 C12H15NS
H -0.07 -2.55 0.95
H -2.08 2.70 0.05
H -1.26 -1.07 -1.84
H -3.51 -0.25 -1.75
H 3.67 -2.53 2.16
C 0.75 2.06 0.37
C 0.62 -2.16 0.19
C 2.92 -0.62 1.51
H 3.15 -0.05 2.41
H -3.21 2.18 -2.03
C -2.78 0.26 -1.12
C -2.35 1.58 -1.75
H 3.77 -0.50 0.83
H -1.02 3.21 -1.25
C 2.74 -2.08 1.83
H -3.28 0.47 -0.17
H -1.79 1.37 -2.67
H 0.24 -2.47 -0.78
S 2.21 -2.99 0.37
H 1.99 -2.23 2.62
C -0.41 0.08 -0.26
C -1.46 2.34 -0.77
C -0.36 1.47 -0.22
C 0.67 -0.65 0.27
C -1.58 -0.64 -0.89
H -1.87 -1.49 -0.26
C 1.72 0.04 0.87
N 1.76 1.38 0.91
H 0.83 3.14 0.41